Computed positions (nm) and forces (kJ/mol/nm, ±9), distorted molecules. Atoms in the order of the SMILES, hydrogens last

## C#CC[C@H](C=C)N/C=C\CCO

Energy above the relaxed shape: 43.3 kJ/mol

27
positions, forces
C -0.2853 -0.1169 -0.0529 -1234 130 -1474
C -0.2134 -0.1160 0.0411 1952 -254 1965
C -0.1140 -0.1211 0.1497 -571 -214 271
C 0.0293 -0.1449 0.1018 987 744 1245
C 0.1235 -0.1554 0.2282 -4783 -1784 -2336
C 0.2316 -0.0912 0.2430 3462 2339 467
N 0.0753 -0.0410 0.0135 249 -404 -55
C 0.0592 -0.0531 -0.1222 -36 -2320 570
C 0.0595 0.0420 -0.2114 -146 1712 -2667
C 0.0709 0.1888 -0.1772 99 431 -348
C -0.0618 0.2553 -0.1421 -539 -1480 -632
O -0.1212 0.1933 -0.0279 -201 -179 -212
H -0.3516 -0.1126 -0.1342 -294 -32 -357
H -0.1411 -0.2014 0.2203 -20 308 -194
H -0.1182 -0.0267 0.2041 39 16 106
H 0.0321 -0.2390 0.0507 121 -502 -425
H 0.0793 -0.2225 0.2992 268 -232 573
H 0.2700 -0.0200 0.1684 -246 -494 321
H 0.2870 -0.1022 0.3347 264 46 78
H 0.0542 0.0508 0.0447 -144 703 490
H 0.0514 -0.1563 -0.1567 3 144 124
H 0.0495 0.0117 -0.3202 142 469 1468
H 0.1399 0.2056 -0.0941 24 -161 82
H 0.1119 0.2471 -0.2608 40 -307 20
H -0.1290 0.2483 -0.2310 257 65 594
H -0.0490 0.3580 -0.1184 157 815 269
H -0.1534 0.1054 -0.0542 151 445 59

Bond to hydrogen, length, relaxed length, force on H away from its neighbour:
C1–H13 0.1050 0.1061 461
C3–H14 0.1103 0.1091 -343
C3–H15 0.1090 0.1092 65
C4–H16 0.1071 0.1093 647
C5–H17 0.1072 0.1086 414
C6–H18 0.1100 0.1080 -623
C6–H19 0.1077 0.1080 198
N7–H20 0.0992 0.1011 835
C8–H21 0.1091 0.1082 -176
C9–H22 0.1134 0.1080 -1547
C10–H23 0.1093 0.1094 53
C10–H24 0.1099 0.1092 -163
C11–H25 0.1117 0.1094 -632
C11–H26 0.1062 0.1089 867
O12–H27 0.0972 0.0962 -468

## CN(C)/C=C/C=C/P(C)C

Energy above the relaxed shape: 128.4 kJ/mol

26
positions, forces
C -0.3569 0.0690 0.0561 -471 1797 406
N -0.2704 0.1022 0.1704 2319 -2556 -2924
C -0.2980 0.2187 0.2368 -1488 2286 2958
C -0.1330 0.0812 0.1442 -569 -1283 -2270
C -0.0726 0.0183 0.0360 -2452 702 1221
C 0.0673 -0.0088 0.0319 -933 1358 951
C 0.1206 -0.0645 -0.0726 4750 -1503 -730
P 0.3116 -0.0964 -0.0679 -1524 429 -13
C 0.3514 -0.0281 -0.2338 4370 270 2993
C 0.3129 -0.2768 -0.1097 2329 963 -846
H -0.4584 0.0904 0.0898 -82 -401 -32
H -0.3461 -0.0335 0.0275 93 -466 -97
H -0.3448 0.1371 -0.0332 385 -602 693
H -0.2975 0.3130 0.1798 124 -230 -236
H -0.4003 0.2071 0.2803 583 413 -218
H -0.2302 0.2345 0.3257 -521 -294 -967
H -0.0680 0.1165 0.2175 799 555 1352
H -0.1324 -0.0174 -0.0499 347 226 628
H 0.1335 0.0301 0.1090 -218 -195 145
H 0.0796 -0.1060 -0.1602 -1202 -198 -746
H 0.4578 -0.0599 -0.2623 -1231 636 511
H 0.3439 0.0778 -0.2314 222 944 147
H 0.2947 -0.0594 -0.3067 -3226 -1883 -3639
H 0.4261 -0.3004 -0.1353 -2312 87 605
H 0.2750 -0.3295 -0.0249 12 -612 329
H 0.2515 -0.2892 -0.1978 -102 -446 -221

Bond to hydrogen, length, relaxed length, force on H away from its neighbour:
C1–H11 0.1091 0.1088 -12
C1–H12 0.1070 0.1088 482
C1–H13 0.1130 0.1098 -870
C3–H14 0.1102 0.1097 -74
C3–H15 0.1118 0.1088 -661
C3–H16 0.1129 0.1088 -1115
C4–H17 0.1041 0.1085 1639
C5–H18 0.1106 0.1083 -748
C6–H19 0.1088 0.1086 -100
C7–H20 0.1052 0.1090 1167
C9–H21 0.1146 0.1089 -1446
C9–H22 0.1062 0.1088 929
C9–H23 0.0975 0.1092 5201
C10–H24 0.1184 0.1090 -2358
C10–H25 0.1068 0.1089 559
C10–H26 0.1081 0.1091 289